**Geometry (calculated, gas phase, Å, at the energy minimum)**

31
C14H13ClN2O
H 1.913 2.084 -2.228
C -2.526 -1.177 2.727
H -2.193 1.877 -0.573
H 2.240 -2.226 -4.179
C 2.083 0.026 -1.656
H 1.752 0.169 -3.780
C 2.013 -0.477 -2.952
C 0.339 1.740 -0.869
C 1.760 1.458 -1.349
H -2.810 -1.493 0.630
H -1.294 1.660 4.120
C -1.616 0.977 3.348
C 2.426 -0.869 -0.645
C -1.565 1.338 2.008
H -2.548 0.209 -1.038
C -1.990 0.452 1.016
C 2.678 -2.196 -0.969
O 0.037 2.846 -0.457
C -2.470 -0.801 1.389
H -2.903 -2.146 3.019
C -1.895 0.840 -0.437
N 2.611 -2.684 -2.211
C -2.096 -0.281 3.694
N -0.544 0.717 -0.959
C 2.285 -1.821 -3.176
H -1.191 2.312 1.722
H 2.416 1.842 -0.569
H 2.947 -2.903 -0.195
H 2.497 -0.538 0.383
H -0.192 -0.200 -1.176
Cl -2.165 -0.734 5.364
SMILES: O=C(Cc1ccncc1)NCc1ccc(Cl)cc1

26
C8H13NO4
C -0.306 0.058 1.586
H 2.472 -1.403 1.343
H 0.072 1.668 -0.235
C 0.750 -0.356 0.704
H 2.160 -3.422 0.004
C 1.533 -2.546 -0.196
H -2.306 2.462 1.893
C 0.179 -3.712 -1.692
H -0.856 -3.988 -1.868
H 0.169 3.606 -1.470
C -0.995 1.222 1.403
H -0.835 5.003 -0.998
C 1.459 -1.656 1.024
H 0.964 -2.181 1.838
O 0.218 -2.952 -0.508
O 1.127 0.292 -0.285
H 0.782 -4.621 -1.598
O -2.210 3.686 0.757
H 0.550 -3.134 -2.544
H -0.589 -0.563 2.419
H 1.967 -1.989 -1.033
H -1.520 3.715 -1.986
C -1.306 3.233 0.060
C -0.825 3.933 -1.176
O -1.963 1.595 2.219
N -0.690 2.050 0.340
SMILES: COCCC(=O)/C=C(/O)NC(C)=O